# Geometry (computed, isolated molecules, Å, at the energy minimum)

## OCc1csc(Cc2ccccc2)n1, C11H11NOS

25
OCc1csc(Cc2ccccc2)n1 C11H11NOS
N -1.4163 1.0725 -0.6270
C 1.4664 -0.9492 -0.6611
C -1.8203 3.4735 -0.9307
C -1.5877 2.3028 -0.0298
H 3.5494 -0.7203 -1.1048
O -2.8741 3.2200 -1.8411
C 0.9130 -2.6457 0.9475
H 0.1731 -3.1857 1.5244
H -2.1000 4.3492 -0.3495
C 0.5041 -1.6419 0.0751
C 2.8128 -1.2613 -0.5277
H -1.5564 -1.9474 0.5614
C 2.2627 -2.9596 1.0837
H 2.5666 -3.7412 1.7657
H 1.1536 -0.1608 -1.3339
H -1.6549 3.1257 2.0051
H -2.7209 2.3382 -2.1935
H -0.8957 3.7017 -1.4703
C -1.2328 0.1396 0.2628
C -0.9590 -1.2932 -0.0737
S -1.2476 0.7047 1.8958
C 3.2148 -2.2683 0.3461
H 4.2629 -2.5099 0.4504
C -1.5324 2.2970 1.3292
H -1.2812 -1.4404 -1.1042

Rotational constants (GHz): 1.352, 0.320, 0.293

## C#C[C@H]1CC[C@@H]1O, C6H8O

15
C#C[C@H]1CC[C@@H]1O C6H8O
H 0.3141 1.8100 1.4572
C 0.8121 -0.2932 1.1114
H -1.3429 -0.1208 0.8535
C -0.9230 -2.5402 -1.2356
H 1.6203 -0.8606 0.6559
H -1.3636 1.6366 -1.6090
C -0.7338 -1.5701 -0.5433
H 0.6306 0.6267 -1.3303
H 0.7203 -0.5652 2.1582
O -0.9206 1.8911 -0.7969
H -1.0972 -3.3980 -1.8357
C -0.4742 -0.3835 0.2493
C 0.0163 0.9008 -0.4688
C 0.8840 1.2077 0.7514
H 1.8574 1.6587 0.5827

Rotational constants (GHz): 4.401, 2.067, 1.518

## CO[C@H]1COC(=O)[C@H]1c1ccc(F)cc1, C11H11FO3

26
CO[C@H]1COC(=O)[C@H]1c1ccc(F)cc1 C11H11FO3
C 0.7448 1.2687 0.7266
H 2.5852 -1.3219 -1.1986
H -1.8363 -3.2199 0.8083
O -0.8748 -2.1417 2.2800
C -0.4437 0.7961 0.1696
C -0.8424 -2.8243 1.0192
C -1.0333 -0.5126 0.5962
H 1.2205 -2.0399 -2.0820
C -0.4225 -1.7866 -0.0115
C -1.0576 1.5369 -0.8382
H 1.1615 -0.3330 -1.5754
C 1.5045 -1.3311 -1.2995
H -2.1034 -0.5206 0.3625
H 2.2397 2.8274 0.6936
O 0.9833 -1.7419 -0.0469
C 1.3206 2.4480 0.2726
H -0.9652 3.3052 -2.0821
C -0.4974 2.7211 -1.3040
H 1.2242 0.7142 1.5197
H -0.8242 -2.0126 -1.0022
F 1.2413 4.2912 -1.1794
H -1.9864 1.1869 -1.2699
O -0.9584 -0.0251 2.9968
C 0.6882 3.1497 -0.7383
H -0.1212 -3.6317 1.0922
C -0.9471 -0.8026 2.0908

Rotational constants (GHz): 1.181, 0.387, 0.342